Calculated geometry and vibrations (isolated molecules, Å, at the energy minimum):

COc1ccc(CC(=O)/N=C\C2CC2)cc1, C13H15NO2:

31
C13H15NO2
H 0.05 -1.40 1.73
H -3.28 0.17 2.05
C -0.34 -0.74 -1.88
C 0.05 0.59 -1.73
H 2.40 -2.24 2.19
C -2.13 -0.44 -0.29
H 0.21 -1.39 -2.55
H -2.31 1.55 0.52
C -1.42 -1.26 -1.17
H 2.57 1.44 1.56
C -1.77 0.89 -0.14
H 1.36 0.69 -3.43
C 2.51 0.69 -1.66
C 0.83 -0.69 1.95
H 0.50 0.21 2.46
C 1.90 -0.52 0.89
C -0.68 1.39 -0.86
H 1.83 -1.16 0.02
H 1.25 2.19 -2.50
H -4.38 0.61 0.72
C -3.91 -0.22 1.25
N 2.68 1.39 -0.45
O 3.31 -0.12 -2.07
O -3.16 -1.03 0.37
H -0.40 2.43 -0.73
C 2.21 -1.18 2.21
H -4.68 -0.86 1.67
C 2.41 0.83 0.66
H -1.72 -2.29 -1.28
H 2.83 -0.62 2.91
C 1.27 1.11 -2.43

Frequencies (harmonic, cm-1): 31, 38, 54, 67, 87, 101, 122, 157, 192, 228, 263, 286, 324, 363, 387, 422, 425, 470, 498, 528, 550, 645, 664, 708, 732, 771, 796, 814, 829, 841, 846, 865, 887, 902, 949, 962, 964, 980, 993, 1032, 1055, 1081, 1082, 1114, 1123, 1140, 1183, 1196, 1203, 1212, 1221, 1222, 1224, 1254, 1287, 1306, 1336, 1352, 1359, 1444, 1454, 1474, 1475, 1480, 1506, 1512, 1517, 1554, 1630, 1663, 1717, 1757, 3021, 3070, 3083, 3089, 3133, 3146, 3151, 3159, 3175, 3178, 3203, 3204, 3218, 3235, 3248
Zero-point energy: 6.957 eV
Entropy at 298.15 K (vibrations below 60 cm^-1 counted as 60): 520.2 J/(mol K)
Rotational constants (GHz): 0.824, 0.391, 0.316

COc1ccc(CC(=O)/N=C/[SiH3])cc1, C10H13NO2Si:

27
C10H13NO2Si
H -2.47 0.19 0.48
O -2.07 -0.02 3.37
H 2.40 -2.14 -4.06
C 0.19 -1.58 1.05
N -1.72 1.60 1.77
O 1.52 -2.14 -2.26
C 1.67 -0.17 -0.83
H 1.66 1.42 0.60
C -2.31 1.26 0.69
C 1.34 0.41 0.39
H -4.34 2.39 -0.76
H 2.25 0.39 -1.54
C 0.51 -2.17 -0.16
C 1.26 -1.47 -1.11
H 1.77 -0.55 -3.58
H 0.70 1.32 2.76
C 2.28 -1.45 -3.23
H -0.39 -2.14 1.78
H 0.44 -0.27 3.50
H 0.20 -3.18 -0.39
H -2.61 3.90 0.03
C 0.20 0.36 2.65
H 3.27 -1.18 -2.85
Si -2.89 2.56 -0.53
C -1.30 0.59 2.66
H -2.18 2.36 -1.80
C 0.60 -0.28 1.35

Frequencies (harmonic, cm-1): 17, 19, 41, 62, 84, 101, 115, 144, 178, 219, 252, 272, 328, 362, 404, 423, 441, 520, 531, 563, 589, 643, 651, 703, 729, 776, 807, 824, 841, 851, 877, 930, 940, 951, 957, 964, 982, 983, 1032, 1082, 1118, 1139, 1182, 1197, 1213, 1222, 1257, 1287, 1306, 1338, 1356, 1366, 1454, 1474, 1480, 1507, 1517, 1554, 1630, 1650, 1664, 1768, 2256, 2261, 2291, 2999, 3022, 3069, 3091, 3130, 3160, 3175, 3178, 3207, 3220
Zero-point energy: 5.637 eV
Entropy at 298.15 K (vibrations below 60 cm^-1 counted as 60): 519.6 J/(mol K)
Rotational constants (GHz): 0.829, 0.360, 0.285

COc1ccc(CC(=O)/N=C/[Si](C)(C)C)cc1, C13H19NO2Si:

36
C13H19NO2Si
H 1.98 3.74 -1.76
C -1.12 -1.22 1.20
Si 1.79 1.94 -0.07
C 2.23 2.96 1.43
H 3.56 0.21 0.06
H 2.14 -0.27 0.99
H 3.47 2.80 -1.66
C -2.80 -0.87 -0.47
H 0.10 -4.91 -0.09
C 2.38 2.73 -1.65
C -2.31 -1.94 -1.19
C -2.21 -0.49 0.74
H 1.83 2.50 2.33
N -0.82 2.17 0.83
C -2.70 0.74 1.47
H 0.49 -5.21 -1.80
H 1.82 3.96 1.35
C -0.09 1.79 -0.15
H -3.78 0.78 1.50
H 2.07 2.15 -2.52
H -0.65 -0.94 2.13
H -2.31 0.75 2.49
H -0.56 1.34 -1.04
C 0.31 -4.44 -1.05
C -1.21 -2.66 -0.72
O -0.80 -3.69 -1.51
O -2.94 2.75 0.16
H -2.76 -2.24 -2.13
H 3.32 3.04 1.53
C -0.61 -2.30 0.48
H 2.13 -0.41 -0.77
H -3.64 -0.31 -0.85
C 2.47 0.20 0.07
C -2.21 1.98 0.74
H 0.23 -2.85 0.87
H 1.20 -3.81 -0.96

Frequencies (harmonic, cm-1): 10, 19, 29, 51, 67, 70, 85, 105, 132, 153, 154, 164, 182, 192, 193, 221, 239, 262, 272, 305, 336, 367, 413, 424, 454, 522, 536, 589, 621, 645, 665, 681, 706, 709, 727, 732, 760, 784, 802, 822, 838, 850, 863, 870, 876, 892, 937, 952, 978, 981, 1032, 1082, 1113, 1138, 1183, 1197, 1213, 1222, 1253, 1286, 1288, 1291, 1297, 1303, 1337, 1354, 1366, 1454, 1454, 1456, 1458, 1466, 1470, 1474, 1475, 1480, 1507, 1517, 1554, 1629, 1648, 1664, 1766, 2970, 3021, 3025, 3029, 3034, 3068, 3089, 3108, 3111, 3113, 3117, 3119, 3125, 3131, 3158, 3174, 3177, 3206, 3218
Zero-point energy: 7.976 eV
Entropy at 298.15 K (vibrations below 60 cm^-1 counted as 60): 617.0 J/(mol K)
Rotational constants (GHz): 0.501, 0.292, 0.213